# Electron affinities of radicals, calculated (gas phase, 298.15 K, from a machine-learned potential, ±0.5 kcal/mol)

{"radical": "CN(C)[C](N)C(=O)NCCc1ccccc1", "anion": "CN(C)[C-](N)C(=O)NCCc1ccccc1", "electron_affinity_kcal_per_mol": 25.2}
{"radical": "CN(C)C([NH])C(=O)NCCc1ccccc1", "anion": "CN(C)C([NH-])C(=O)NCCc1ccccc1", "electron_affinity_kcal_per_mol": 39.2}
{"radical": "CS(=O)(=O)CC[CH]C(N)=O", "anion": "CS(=O)(=O)CC[CH-]C(N)=O", "electron_affinity_kcal_per_mol": 48.3}
{"radical": "Cc1cc(C[O])no1", "anion": "Cc1cc(C[O-])no1", "electron_affinity_kcal_per_mol": 51.8}
{"radical": "CS(=O)(=O)[CH]CCC(N)=O", "anion": "CS(=O)(=O)[CH-]CCC(N)=O", "electron_affinity_kcal_per_mol": 54.8}
{"radical": "[CH2]C(=O)OC(CCO)CCO", "anion": "[CH2-]C(=O)OC(CCO)CCO", "electron_affinity_kcal_per_mol": 55.5}
{"radical": "[CH2]S(=O)(=O)CCCC(N)=O", "anion": "[CH2-]S(=O)(=O)CCCC(N)=O", "electron_affinity_kcal_per_mol": 61.9}
{"radical": "CC(=O)OC(CC[O])CCO", "anion": "CC(=O)OC(CC[O-])CCO", "electron_affinity_kcal_per_mol": 66.4}
{"radical": "CN(C)C(N)C(=O)[N]CCc1ccccc1", "anion": "CN(C)C(N)C(=O)[N-]CCc1ccccc1", "electron_affinity_kcal_per_mol": 69.2}
{"radical": "CS(=O)(=O)CCCC([NH])=O", "anion": "CS(=O)(=O)CCCC([NH-])=O", "electron_affinity_kcal_per_mol": 73.4}
{"radical": "[O]B(OC(F)(F)F)c1ccccc1", "anion": "[O-]B(OC(F)(F)F)c1ccccc1", "electron_affinity_kcal_per_mol": 93.0}